# Bond strengths, computed (gas phase, 298.15 K, ±0.6 kcal/mol)

## C#Cc1cccc(OCOC(C)=O)c1

bond	radicals formed	bond dissociation enthalpy (kcal/mol)
C-O	C#Cc1cccc([O])c1 + [CH2]OC(C)=O	70.1
C-O	C#Cc1cccc(O[CH2])c1 + CC([O])=O	89.6
C-C	C#Cc1cccc(OCO[C]=O)c1 + methyl radical, [CH3]	94.4
C-O	C#Cc1cccc(OC[O])c1 + acetyl radical, C[C]=O	97.4
C-H	C#Cc1cccc(OCOC([CH2])=O)c1 + hydrogen atom, [H]	98.6
C-H	C#Cc1cccc(O[CH]OC(C)=O)c1 + hydrogen atom, [H]	99.4
C-O	C#Cc1c[c]ccc1 + CC(=O)OC[O]	99.8
C-H	C#Cc1c[c]cc(OCOC(C)=O)c1 + hydrogen atom, [H]	113.0
C-H	C#Cc1cc[c]c(OCOC(C)=O)c1 + hydrogen atom, [H]	113.6
C-H	C#Cc1[c]c(OCOC(C)=O)ccc1 + hydrogen atom, [H]	114.4
C-H	C#Cc1[c]ccc(OCOC(C)=O)c1 + hydrogen atom, [H]	114.9
C-H	[C]#Cc1cccc(OCOC(C)=O)c1 + hydrogen atom, [H]	130.6
C-C	[C]#C + CC(=O)OCOc1c[c]ccc1	139.5

## C#Cc1cccc(OCS(C)(=O)=O)c1

bond	radicals formed	bond dissociation enthalpy (kcal/mol)
C-S	C#Cc1cccc(O[CH2])c1 + C[S](=O)=O	65.9
C-O	C#Cc1cccc([O])c1 + [CH2]S(C)(=O)=O	66.5
C-S	C#Cc1cccc(OC[S](=O)=O)c1 + methyl radical, [CH3]	72.1
C-H	C#Cc1cccc(O[CH]S(C)(=O)=O)c1 + hydrogen atom, [H]	96.8
C-O	C#Cc1c[c]ccc1 + CS(=O)(=O)C[O]	102.0
C-H	C#Cc1cccc(OCS([CH2])(=O)=O)c1 + hydrogen atom, [H]	104.9
C-H	C#Cc1c[c]cc(OCS(C)(=O)=O)c1 + hydrogen atom, [H]	113.1
C-H	C#Cc1cc[c]c(OCS(C)(=O)=O)c1 + hydrogen atom, [H]	113.3
C-H	C#Cc1[c]c(OCS(C)(=O)=O)ccc1 + hydrogen atom, [H]	114.7
C-H	C#Cc1[c]ccc(OCS(C)(=O)=O)c1 + hydrogen atom, [H]	115.0
C-H	[C]#Cc1cccc(OCS(C)(=O)=O)c1 + hydrogen atom, [H]	131.2
C-C	[C]#C + CS(=O)(=O)COc1c[c]ccc1	139.6

## C=CCOc1cccc(Br)c1

bond	radicals formed	bond dissociation enthalpy (kcal/mol)
C-O	allyl radical, [CH2]C=C + [O]c1cccc(Br)c1	52.7
C-Br	C=CCOc1c[c]ccc1 + bromine atom, [Br]	82.0
C-H	C=C[CH]Oc1cccc(Br)c1 + hydrogen atom, [H]	82.2
C-C	vinyl radical, [CH]=C + [CH2]Oc1cccc(Br)c1	98.2
C-O	C=CC[O] + Brc1c[c]ccc1	102.1
C-H	C=[C]COc1cccc(Br)c1 + hydrogen atom, [H]	109.0
C-H	[CH]=CCOc1cccc(Br)c1 + hydrogen atom, [H]	111.8
C-H	C=CCOc1c[c]cc(Br)c1 + hydrogen atom, [H]	112.7
C-H	C=CCOc1[c]ccc(Br)c1 + hydrogen atom, [H]	113.4
C-H	C=CCOc1[c]c(Br)ccc1 + hydrogen atom, [H]	113.8
C-H	C=CCOc1cc[c]c(Br)c1 + hydrogen atom, [H]	115.0